Calculated tautomeric equilibria (isolated molecules, 298.15 K, ±0.6 kcal/mol)

tautomer A: tautomer B | ΔH (A to B) (kcal/mol) | ΔG (A to B) (kcal/mol) | B at equilibrium (%)
N=C(O)C1=CC1c1ccc(N)cc1: NC(=O)C1=CC1c1ccc(N)cc1 | -11.1 | -11.5 | >99
OCc1nn[nH]n1: OCc1nnn[nH]1 | 0.3 | 0.1 | 48
C=C(O)N=c1ccc(S(C)(=O)=O)c[nH]1: CC(=O)Nc1ccc(S(C)(=O)=O)cn1 | -32.8 | -33.6 | >99
CC(=O)N=c1ccc(S(C)(=O)=O)c[nH]1: CC(=O)Nc1ccc(S(C)(=O)=O)cn1 | -8.5 | -9.0 | >99
CC(O)=Nc1ccc(S(C)(=O)=O)cn1: CC(=O)Nc1ccc(S(C)(=O)=O)cn1 | -6.5 | -7.3 | >99
C=C(O)Nc1ccc(S(C)(=O)=O)cn1: CC(=O)Nc1ccc(S(C)(=O)=O)cn1 | -21.3 | -22.2 | >99